# Deprotonation enthalpies (computed, gas phase, 298.15 K, machine-learned potential, ±0.5 kcal/mol)

## O=P(O)(O)OCc1ccc(Cl)cc1

ion formed: atom; deprotonation enthalpy (kcal/mol)
- O=P([O-])(O)OCc1ccc(Cl)cc1: O; 323.0

## O=P(O)(O)OCc1ccccc1

- O=P([O-])(O)OCc1ccccc1: O; 326.2

## O=P(O)(O)OCc1cccs1

- O=P([O-])(O)OCc1cccs1: O; 326.7

## O=[N+]([O-])COP(=O)(O)O

- O=[N+]([O-])COP(=O)([O-])O: O; 317.9
- O=[N+]([O-])[CH-]OP(=O)(O)O: C; 328.6

## O=[N+]([O-])c1ccc(COP(=O)(O)O)cc1

- O=[N+]([O-])c1ccc(COP(=O)([O-])O)cc1: O; 318.4

## C#CCCOP(=O)(O)OC

- C#CCCOP(=O)([O-])OC: O; 325.5
- [C-]#CCCOP(=O)(O)OC: C; 357.1

## C=CCCOP(=O)(O)OC

- C=CCCOP(=O)([O-])OC: O; 329.9

## COCOP(=O)(O)OC

- COCOP(=O)([O-])OC: O; 326.5